Conformers, computed (gas phase, atoms numbered as in the SMILES, hydrogens last, ±0.4 kJ/mol)

C=CO[C@@H](/C=C/CC#N)OC(F)(F)F

conformer: shape | energy above the lowest (kJ/mol)
1: C1-C2-O3-C4 178°; C2-O3-C4-C5 -58°; O3-C4-C5-C6 134°; C5-C6-C7-C8 0°; O3-C4-O10-C11 85° | 0.0
2: C1-C2-O3-C4 4°; C2-O3-C4-C5 164°; O3-C4-C5-C6 -126°; C5-C6-C7-C8 -1°; O3-C4-O10-C11 156° | 1.3
3: C1-C2-O3-C4 175°; C2-O3-C4-C5 170°; O3-C4-C5-C6 -129°; C5-C6-C7-C8 -125°; O3-C4-O10-C11 138° | 4.3
4: C1-C2-O3-C4 177°; C2-O3-C4-C5 -59°; O3-C4-C5-C6 133°; C5-C6-C7-C8 -126°; O3-C4-O10-C11 85° | 4.8
5: C1-C2-O3-C4 171°; C2-O3-C4-C5 166°; O3-C4-C5-C6 126°; C5-C6-C7-C8 124°; O3-C4-O10-C11 130° | 6.4

c1ccc2c(c1)C[C@@H]2CC[C@@H]1CCCCN1

1: C7-C8-C9-C10 -173°; C8-C9-C10-C11 174°; C9-C10-C11-C12 -178°; C10 on C11 equatorial | 0.0
2: C7-C8-C9-C10 74°; C8-C9-C10-C11 -175°; C9-C10-C11-C12 -63°; C10 on C11 equatorial | 1.6
3: C7-C8-C9-C10 -171°; C8-C9-C10-C11 178°; C9-C10-C11-C12 61°; C10 on C11 equatorial | 3.1
4: C7-C8-C9-C10 -165°; C8-C9-C10-C11 -59°; C9-C10-C11-C12 -152°; C10 on C11 equatorial | 3.6
5: C7-C8-C9-C10 -52°; C8-C9-C10-C11 -169°; C9-C10-C11-C12 -61°; C10 on C11 equatorial | 4.5

c1ccc2c(c1)C[C@@H]2CC[C@H]1CCCCN1

1: C7-C8-C9-C10 -170°; C8-C9-C10-C11 -177°; C9-C10-C11-C12 172°; C10 on C11 equatorial | 0.0
2: C7-C8-C9-C10 73°; C8-C9-C10-C11 -178°; C9-C10-C11-C12 174°; C10 on C11 equatorial | 0.7
3: C7-C8-C9-C10 -173°; C8-C9-C10-C11 172°; C9-C10-C11-C12 58°; C10 on C11 equatorial | 1.7
4: C7-C8-C9-C10 -172°; C8-C9-C10-C11 179°; C9-C10-C11-C12 -67°; C10 on C11 equatorial | 3.8
5: C7-C8-C9-C10 67°; C8-C9-C10-C11 69°; C9-C10-C11-C12 162°; C10 on C11 equatorial | 5.7